Geometry, computed (gas phase, Å, at the energy minimum):

15
C5H6N2O2
C -1.5982 -0.4677 -1.5014
C 2.3731 -0.1582 0.8308
C 1.2196 0.6173 0.2757
H 1.9894 -0.8541 1.5755
N -0.5831 0.5310 -1.1761
H -1.3254 -1.4979 -1.3300
H -2.1641 -0.2476 -2.3925
N -1.4492 -0.6979 2.0370
O 0.5268 -0.1737 -0.6065
H 3.0641 0.5300 1.3040
H -2.4288 1.2473 -0.3261
C -1.7798 0.3861 -0.2979
O 0.8909 1.7302 0.5589
C -1.6043 -0.2152 0.9976
H 2.8689 -0.7295 0.0511

Structure: CC(=O)O[N@@]1C[C@H]1C#N

21
C6H11NO3
H -0.8514 -2.6198 -1.3239
C 0.8333 1.4177 -0.9795
N -0.4542 -0.5294 -1.0432
H -2.0415 -1.8473 0.7209
O -0.5223 0.5887 2.4685
C -0.0692 -1.2160 0.2106
H -2.3577 -0.2635 2.6036
H -2.0487 0.5696 1.0751
O 0.6750 0.2164 -1.5659
H 2.8747 1.9530 -1.1023
H -0.8349 -2.0734 1.9857
C -1.1785 -1.3884 1.2084
O 0.1919 1.8074 -0.0381
H 0.9092 -2.1453 -1.5349
H 2.0694 1.8857 -2.6743
C -1.6052 -0.0712 1.8393
H 0.8900 -0.9116 0.6055
C -0.0455 -1.9463 -1.0727
H -0.1347 1.1627 1.8006
C 1.9508 2.1742 -1.6349
H 1.7493 3.2369 -1.5483

Structure: CC(=O)O[N@@]1C[C@@H]1CCO